## Electron affinities of radicals (computed, gas phase, 298.15 K, ±0.02 eV)

radical: anion; electron affinity (eV)
- C=NOC(=O)[CH]S(C)=O: C=NOC(=O)[CH-]S(C)=O; 2.745
- [CH2]S(=O)CC(=O)ON=C: C=NOC(=O)CS([CH2-])=O; 2.192
- C=NOC(=O)[CH][Si](C)(C)C: C=NOC(=O)[CH-][Si](C)(C)C; 2.370
- C=NOC(=O)[CH]c1ccc(C#N)cc1: C=NOC(=O)[CH-]c1ccc(C#N)cc1; 2.755
- C=NOC(=O)[CH]c1ccc(C(F)(F)F)cc1: C=NOC(=O)[CH-]c1ccc(C(F)(F)F)cc1; 2.592
- C=NOC(=O)[CH]c1ccc(C)cc1: C=NOC(=O)[CH-]c1ccc(C)cc1; 2.068
- C=NOC(=O)[CH]c1ccc(Cl)cc1: C=NOC(=O)[CH-]c1ccc(Cl)cc1; 2.377
- C=NOC(=O)[CH]c1ccc(F)cc1: C=NOC(=O)[CH-]c1ccc(F)cc1; 2.221